**Computed conformers of N#CCNC(=S)NN (isolated molecules, atoms numbered as in the SMILES, hydrogens last, ±0.1 kcal/mol)**

conformer	shape	energy above the lowest (kcal/mol)
1	C2-C3-N4-C5 -95°; C3-N4-C5-S6 -7°; N4-C5-N7-N8 -13°; C5-N7-N8-H13 132°	0.00
2	C2-C3-N4-C5 -178°; C3-N4-C5-S6 7°; N4-C5-N7-N8 -171°; C5-N7-N8-H13 -78°	2.19
3	C2-C3-N4-C5 -80°; C3-N4-C5-S6 -12°; N4-C5-N7-N8 171°; C5-N7-N8-H13 78°	2.31
4	C2-C3-N4-C5 -176°; C3-N4-C5-S6 6°; N4-C5-N7-N8 -12°; C5-N7-N8-H13 -47°	3.26

14
N#CCNC(=S)NN conformer 1, 0.00 kcal/mol
N -2.038 0.975 2.715
C -1.278 0.224 2.275
C -0.276 -0.705 1.724
N 0.280 -0.234 0.484
C -0.204 -0.611 -0.717
S -1.363 -1.773 -0.967
N 0.371 0.023 -1.776
N 1.177 1.151 -1.572
H -0.752 -1.666 1.538
H 0.517 -0.834 2.458
H 0.902 0.561 0.478
H -0.074 -0.140 -2.664
H 2.039 1.044 -2.087
H 0.701 1.986 -1.890

14
N#CCNC(=S)NN conformer 2, 2.19 kcal/mol
N -1.150 -3.404 -1.888
C -0.983 -2.668 -1.014
C -0.783 -1.712 0.077
N -0.134 -0.528 -0.448
C 0.190 0.503 0.382
S 0.045 0.420 2.029
N 0.649 1.600 -0.278
N 1.200 2.698 0.395
H -0.156 -2.159 0.846
H -1.745 -1.481 0.537
H -0.310 -0.313 -1.416
H 1.030 1.472 -1.201
H 0.432 3.232 0.783
H 1.714 2.341 1.196

14
N#CCNC(=S)NN conformer 3, 2.31 kcal/mol
N -2.519 -2.478 -0.216
C -2.089 -1.501 -0.657
C -1.503 -0.290 -1.260
N -0.108 -0.119 -0.930
C 0.270 0.405 0.280
S -0.768 1.139 1.336
N 1.601 0.273 0.517
N 2.236 0.895 1.600
H -2.050 0.579 -0.906
H -1.603 -0.358 -2.341
H 0.515 -0.804 -1.328
H 2.213 0.121 -0.267
H 2.025 0.348 2.426
H 1.780 1.791 1.745

14
N#CCNC(=S)NN conformer 4, 3.26 kcal/mol
N -3.232 1.700 0.262
C -2.359 1.234 -0.335
C -1.249 0.624 -1.068
N -0.269 0.141 -0.118
C 0.895 -0.401 -0.545
S 1.360 -0.426 -2.137
N 1.677 -0.935 0.428
N 1.492 -0.762 1.800
H -0.789 1.360 -1.725
H -1.627 -0.181 -1.701
H -0.570 -0.024 0.827
H 2.602 -1.202 0.141
H 1.333 0.210 2.032
H 0.735 -1.339 2.139